Conformers (calculated, isolated molecules, atoms numbered as in the SMILES, hydrogens last, machine-learned potential, ±0.1 kcal/mol)

**N#Cc1noc(C(=O)n2cc(C(=O)O)nc2NO)n1**

| conformer | shape | energy above the lowest (kcal/mol) |
| --- | --- | --- |
| 1 | O5-C6-C7-O8 12°; C6-C7-N9-C10 10°; C10-C11-C12-O13 2°; C11-C12-O14-H21 1°; N15-C16-N17-O18 -123°; hydrogen bond O14-H···N15 2.13 Å; hydrogen bond O18-H···O8 2.08 Å | 0.00 |
| 2 | O5-C6-C7-O8 12°; C6-C7-N9-C10 9°; C10-C11-C12-O13 1°; C11-C12-O14-H21 180°; N15-C16-N17-O18 -122°; hydrogen bond O18-H···O8 2.09 Å | 0.46 |
| 3 | O5-C6-C7-O8 -1°; C6-C7-N9-C10 -8°; C10-C11-C12-O13 0°; C11-C12-O14-H21 -180°; N15-C16-N17-O18 -15°; hydrogen bond N17-H···O8 2.14 Å; hydrogen bond O18-H···N15 2.02 Å | 0.54 |
| 4 | O5-C6-C7-O8 0°; C6-C7-N9-C10 -7°; C10-C11-C12-O13 -179°; C11-C12-O14-H21 180°; N15-C16-N17-O18 -15°; hydrogen bond N17-H···O8 2.14 Å; hydrogen bond O18-H···N15 2.02 Å | 0.65 |
| 5 | O5-C6-C7-O8 -11°; C6-C7-N9-C10 -9°; C10-C11-C12-O13 179°; C11-C12-O14-H21 180°; N15-C16-N17-O18 122°; hydrogen bond O18-H···O8 2.09 Å | 0.71 |

**N#Cc1noc(/C(CN)=N/O)c1C#N**

| conformer | shape | energy above the lowest (kcal/mol) |
| --- | --- | --- |
| 1 | O5-C6-C7-C8 -9°; C6-C7-C8-N9 103°; C7-C8-N9-H17 -62°; C7-N10-O11-H19 -179° | 0.00 |
| 2 | O5-C6-C7-C8 10°; C6-C7-C8-N9 98°; C7-C8-N9-H17 -171°; C7-N10-O11-H19 -179° | 0.32 |
| 3 | O5-C6-C7-C8 171°; C6-C7-C8-N9 -62°; C7-C8-N9-H17 -87°; C7-N10-O11-H19 -179° | 0.36 |
| 4 | O5-C6-C7-C8 -16°; C6-C7-C8-N9 -52°; C7-C8-N9-H17 -157°; C7-N10-O11-H19 -178° | 0.82 |

**N#Cc1noc(/C(CN)=N\O)c1C#N**

| conformer | shape | energy above the lowest (kcal/mol) |
| --- | --- | --- |
| 1 | O5-C6-C7-C8 -39°; C6-C7-C8-N9 -59°; C7-C8-N9-H17 -77°; C7-N10-O11-H19 177° | 0.00 |
| 2 | O5-C6-C7-C8 26°; C6-C7-C8-N9 -78°; C7-C8-N9-H17 -56°; C7-N10-O11-H19 -177° | 0.86 |
| 3 | O5-C6-C7-C8 160°; C6-C7-C8-N9 -57°; C7-C8-N9-H17 -82°; C7-N10-O11-H19 -178° | 0.86 |
| 4 | O5-C6-C7-C8 -31°; C6-C7-C8-N9 -178°; C7-C8-N9-H17 59°; C7-N10-O11-H19 178° | 1.06 |

**N#Cc1noc(C[C@H](Cl)Oc2cncnc2Nc2ccoc2)n1**

| conformer | shape | energy above the lowest (kcal/mol) |
| --- | --- | --- |
| 1 | O5-C6-C7-C8 -167°; C6-C7-C8-Cl9 -176°; C7-C8-O10-C11 -173°; C8-O10-C11-C12 -102°; N15-C16-N17-C18 -1°; hydrogen bond N17-H···N23 2.15 Å | 0.00 |
| 2 | O5-C6-C7-C8 -119°; C6-C7-C8-Cl9 60°; C7-C8-O10-C11 -179°; C8-O10-C11-C12 25°; N15-C16-N17-C18 -2° | 1.63 |
| 3 | O5-C6-C7-C8 -101°; C6-C7-C8-Cl9 177°; C7-C8-O10-C11 -153°; C8-O10-C11-C12 -35°; N15-C16-N17-C18 1° | 1.84 |
| 4 | O5-C6-C7-C8 41°; C6-C7-C8-Cl9 178°; C7-C8-O10-C11 -173°; C8-O10-C11-C12 -96°; N15-C16-N17-C18 -2° | 2.53 |
| 5 | O5-C6-C7-C8 133°; C6-C7-C8-Cl9 -65°; C7-C8-O10-C11 -165°; C8-O10-C11-C12 -114°; N15-C16-N17-C18 -148° | 5.00 |